Geometry and vibrations, calculated (gas phase, Å, at the energy minimum):

O=C(NCc1ccccc1)OCO, C9H11NO3:

Frequencies (harmonic, cm-1): 19, 42, 50, 91, 144, 166, 212, 297, 313, 360, 410, 432, 487, 502, 560, 597, 627, 633, 713, 721, 770, 797, 831, 865, 890, 939, 990, 994, 1010, 1018, 1035, 1050, 1080, 1108, 1132, 1158, 1174, 1200, 1239, 1256, 1295, 1312, 1339, 1368, 1393, 1422, 1459, 1484, 1490, 1521, 1533, 1569, 1634, 1654, 1763, 3073, 3073, 3132, 3168, 3174, 3181, 3189, 3198, 3208, 3646, 3784
Zero-point energy: 514 kJ/mol
Entropy at 298.15 K (vibrations below 60 cm^-1 counted as 60): 455.4 J/(mol K)
Rotational constants (GHz): 2.090, 0.362, 0.341

24
C9H11NO3
O -0.4343 0.0204 -2.2704
C 2.2841 -1.0494 2.6483
H 0.1479 2.6038 0.3986
C -2.7959 -1.0403 -2.5571
H 1.8108 0.3838 4.1743
O -2.7329 -0.4193 -3.7870
C 2.1868 -1.3611 1.2947
C 0.2503 1.6152 -0.0463
O -2.5456 -0.1348 -1.4710
H 1.4625 -0.7321 -0.6305
H 2.7861 -1.7258 3.3254
H -1.8015 1.1510 0.3096
H -1.8015 -0.2252 -3.9396
H -3.8129 -1.3785 -2.3999
C 1.5424 -0.4937 0.4220
C 0.9857 0.6962 0.8956
H 0.6671 1.9274 2.6224
N -1.0782 1.1354 -0.3873
C 1.0899 1.0028 2.2496
C -1.2737 0.3119 -1.4382
C 1.7357 0.1344 3.1252
H 0.7941 1.7177 -0.9826
H 2.6175 -2.2786 0.9192
H -2.0843 -1.8609 -2.4751

Cc1ccc(COC(=S)CC(F)F)cc1, C11H12F2OS:

Frequencies (harmonic, cm-1): 12, 18, 34, 40, 52, 74, 114, 166, 191, 199, 280, 310, 336, 373, 412, 424, 447, 472, 535, 558, 582, 650, 661, 720, 773, 795, 828, 854, 872, 897, 960, 979, 987, 994, 1020, 1042, 1065, 1067, 1114, 1132, 1146, 1203, 1219, 1239, 1246, 1250, 1258, 1322, 1328, 1341, 1348, 1404, 1409, 1419, 1430, 1446, 1469, 1497, 1500, 1502, 1560, 1628, 1669, 3040, 3060, 3082, 3107, 3115, 3121, 3129, 3149, 3171, 3171, 3186, 3189
Zero-point energy: 553 kJ/mol
Entropy at 298.15 K (vibrations below 60 cm^-1 counted as 60): 524.8 J/(mol K)
Rotational constants (GHz): 1.061, 0.213, 0.188

27
C11H12F2OS
H -4.6473 -1.5094 -2.1195
F 5.5520 -0.9060 0.7417
H -4.4932 0.0178 -2.9810
H -2.3593 -0.0105 1.7243
F 4.2477 0.5472 -0.2395
H 3.0253 -1.4350 0.8591
C -0.6954 0.5442 -1.1658
C -1.6569 0.0993 -2.0602
C 0.1005 0.9807 1.1712
C -3.9356 -0.8340 -2.5900
C 3.3716 -0.6788 1.5607
H 4.9761 0.8024 1.5937
H 3.6799 -1.1498 2.4917
S 2.4211 1.5218 2.9335
C -2.8896 -0.3816 -1.6112
H 0.4634 1.9825 0.9415
H 0.2554 0.9102 -1.5314
C -2.1606 0.0275 0.6611
H -3.4828 -1.3480 -3.4361
C 2.2773 0.3163 1.8434
H -0.2611 0.9774 2.1984
H -4.0723 -0.7852 0.1296
C 4.5761 0.0099 0.9654
H -1.4519 0.1244 -3.1226
C -3.1269 -0.4103 -0.2402
C -0.9389 0.5099 0.2074
O 1.2255 0.0773 1.0749

CC(=O)c1c[nH]c2cc(N)ccc12, C10H10N2O:

Frequencies (harmonic, cm-1): 56, 91, 100, 134, 182, 240, 258, 297, 324, 341, 433, 436, 440, 490, 518, 571, 616, 630, 646, 649, 673, 764, 776, 815, 824, 828, 838, 943, 964, 978, 1041, 1046, 1112, 1120, 1150, 1180, 1216, 1276, 1303, 1350, 1371, 1381, 1410, 1451, 1479, 1488, 1493, 1554, 1579, 1629, 1662, 1687, 1722, 3045, 3116, 3162, 3175, 3176, 3224, 3259, 3562, 3664, 3684
Zero-point energy: 482 kJ/mol
Entropy at 298.15 K (vibrations below 60 cm^-1 counted as 60): 439.3 J/(mol K)
Rotational constants (GHz): 1.941, 0.515, 0.408

23
C10H10N2O
H 1.4950 2.8559 -3.4504
C -0.0510 0.2400 0.1165
N 0.1349 -1.8799 -0.5977
H 1.6954 1.3602 -4.1335
C -0.8536 -0.2716 2.5336
H -1.5133 -0.9410 4.4423
C 0.2906 -0.5640 -0.9835
H -0.4745 -2.8726 1.1838
H -2.0360 -1.9765 3.0956
H 0.3039 -2.6789 -1.1785
H 0.4791 3.2325 -1.3589
H -0.3652 -2.0427 3.6511
C 0.0225 1.6319 -0.0221
H -0.2337 2.2715 0.8085
C -1.2162 -1.3798 3.4953
N 1.1087 1.9316 -3.5483
C -0.4227 -0.6491 1.1889
C 0.7029 -0.0453 -2.2100
H 0.9543 -0.6869 -3.0446
C 0.7674 1.3356 -2.3273
O -0.9202 0.8984 2.8711
C 0.4249 2.1589 -1.2327
C -0.2931 -1.9282 0.7007

Fc1ccc([C@@H]2CC[C@@H]2c2ccccc2)cc1, C16H15F:

Frequencies (harmonic, cm-1): 25, 44, 54, 91, 108, 193, 199, 262, 286, 306, 393, 408, 417, 424, 428, 503, 517, 537, 591, 626, 640, 664, 711, 732, 742, 756, 788, 826, 831, 846, 857, 900, 909, 933, 945, 954, 973, 986, 987, 1004, 1017, 1025, 1034, 1047, 1058, 1079, 1116, 1116, 1173, 1178, 1180, 1204, 1225, 1231, 1241, 1254, 1264, 1271, 1274, 1318, 1324, 1327, 1352, 1374, 1391, 1452, 1483, 1491, 1512, 1534, 1553, 1629, 1641, 1652, 1658, 3051, 3067, 3070, 3077, 3120, 3132, 3168, 3174, 3179, 3189, 3195, 3197, 3206, 3213, 3214
Zero-point energy: 696 kJ/mol
Entropy at 298.15 K (vibrations below 60 cm^-1 counted as 60): 486.8 J/(mol K)
Rotational constants (GHz): 0.678, 0.385, 0.289

32
C16H15F
C -0.5913 -1.7574 0.7840
C -1.5589 -0.0835 2.7656
H 0.2928 -2.8874 2.3744
H 2.9261 1.3113 1.5141
C -0.3061 -2.0254 2.1156
H -1.2670 2.4919 -2.2568
C -1.8428 0.1810 1.4275
F 4.8160 0.0103 0.3331
C -2.5113 0.7883 -1.4117
H 0.6213 1.5441 0.6413
C 2.6401 0.8629 0.5743
H -1.1004 2.1980 -0.5169
C 0.9893 0.4042 -1.1461
C -1.5628 -0.3748 -1.0462
H -0.5673 -1.3885 4.1528
C 3.5671 0.1365 -0.1498
H -2.9391 0.6287 -2.3999
C -0.4024 0.4850 -1.6876
H 1.6973 -0.7797 -2.7872
H -0.2052 -2.4094 0.0104
H -0.3799 0.2449 -2.7523
H 4.0060 -1.0188 -1.8921
H -1.9429 0.5744 3.5331
C -1.2912 1.7294 -1.4813
C -0.7880 -1.1843 3.1146
H -3.3139 1.0301 -0.7190
C 3.2528 -0.4619 -1.3550
C 1.9588 -0.3190 -1.8431
C 1.3518 0.9903 0.0688
H -2.4436 1.0453 1.1807
C -1.3608 -0.6492 0.4166
H -1.7443 -1.3175 -1.5619